Bonds broken and formed, calculated (gas phase, 298.15 K, bond dissociation enthalpies in kJ/mol, ±2 kJ/mol)

CC(=O)OCC(N)Cc1ccccc1 + CCl → CN + CC(=O)OCC(Cl)Cc1ccccc1; broken N-C in CC(=O)OCC(N)Cc1ccccc1 362.5, C-Cl in CCl 349.7; formed N-C in CN 352.4, C-Cl in CC(=O)OCC(Cl)Cc1ccccc1 354.1; ΔH 712.2 - 706.5 = 5.7 kJ/mol

CC(C)(C)CC(N)CCl + CCl → C + CC(C)(C)C(Cl)C(N)CCl; broken H-C in CC(C)(C)CC(N)CCl 413.7, C-Cl in CCl 349.7; formed H-C in C 438.0, C-Cl in CC(C)(C)C(Cl)C(N)CCl 345.7; ΔH 763.4 - 783.7 = -20.3 kJ/mol